## Computed bonds broken and formed (gas phase, 298.15 K, bond dissociation enthalpies in kJ/mol, ±2 kJ/mol)

C#Cc1nc(C(N)=O)cs1 + chloromethane (CCl) -> methane (C) + C#Cc1nc(C(N)=O)c(Cl)s1: ΔH 10.9 kJ/mol
  broken: H-C in C#Cc1nc(C(N)=O)cs1 503.9, C-Cl in chloromethane (CCl) 349.7
  formed: H-C in methane (C) 438.0, C-Cl in C#Cc1nc(C(N)=O)c(Cl)s1 404.7